## Conformers of N#C[C@H]1C[C@H](Br)C[C@H](F)C[C@H]1C(F)(F)F (calculated, gas phase, atoms numbered as in the SMILES, hydrogens last, from a machine-learned potential, ±0.004 eV)

{"conformer": "1", "shape": "C10-C11-C12-F13 -53°", "relative_energy_ev": 0.000}
{"conformer": "2", "shape": "C10-C11-C12-F13 175°", "relative_energy_ev": 0.027}
{"conformer": "3", "shape": "C10-C11-C12-F13 175°", "relative_energy_ev": 0.173}
{"conformer": "4", "shape": "C10-C11-C12-F13 -179°", "relative_energy_ev": 0.177}
{"conformer": "5", "shape": "C10-C11-C12-F13 49°", "relative_energy_ev": 0.184}